Deprotonation enthalpies of CCc1cccc2ccc(S(C)(=O)=O)cc12, calculated (gas phase, 298.15 K, ±0.6 kcal/mol)

ion formed	atom	deprotonation enthalpy (kcal/mol)
[CH2-]S(=O)(=O)c1ccc2cccc(CC)c2c1	C	361.4